**Dissociation curves (calculated, gas phase, molecules kept rigid in the shapes that they have in contact, zero with the same shapes far apart, ±0.4 kJ/mol)**

**OC[P@@H]CCF and acetylene (C#C), O···H**

| distance (Å) | interaction energy (kJ/mol) |
| --- | --- |
| 1.80 | -6 |
| 2.00 | -14 |
| 2.20 | -16 |
| 2.40 | -15 |
| 2.60 | -13 |
| 2.90 | -10 |
| 3.20 | -7 |
| 3.70 | -4 |
| 4.20 | -2 |
| 5.20 | -1 |
| 6.20 | 0 |
| 8.20 | 0 |

**C[C@@H](O)[C@@H](N)O and ethanol (CCO), O···H**

| distance (Å) | interaction energy (kJ/mol) |
| --- | --- |
| 1.52 | -14 |
| 1.72 | -32 |
| 1.92 | -36 |
| 2.12 | -34 |
| 2.32 | -29 |
| 2.62 | -22 |
| 2.92 | -16 |
| 3.42 | -9 |
| 3.92 | -5 |
| 4.92 | -2 |
| 5.92 | -1 |
| 7.92 | 0 |

**CC(C)CBS and hydrogen cyanide (C#N), S···H**

| distance (Å) | interaction energy (kJ/mol) |
| --- | --- |
| 2.34 | -7 |
| 2.54 | -11 |
| 2.74 | -12 |
| 2.94 | -12 |
| 3.14 | -10 |
| 3.44 | -8 |
| 3.74 | -7 |
| 4.24 | -4 |
| 4.74 | -3 |
| 5.74 | -1 |
| 6.74 | -1 |
| 8.74 | 0 |

**C=C(C)[C@@H](O)Cl and hydrogen fluoride (F), Cl···H**

| distance (Å) | interaction energy (kJ/mol) |
| --- | --- |
| 1.78 | -11 |
| 1.98 | -31 |
| 2.18 | -35 |
| 2.38 | -32 |
| 2.58 | -28 |
| 2.88 | -20 |
| 3.18 | -13 |
| 3.68 | -6 |
| 4.18 | -3 |
| 5.18 | 0 |
| 6.18 | 0 |
| 8.18 | 0 |

**CO[SiH2]N and acetylene (C#C), Si···C**

| distance (Å) | interaction energy (kJ/mol) |
| --- | --- |
| 3.49 | -7 |
| 3.69 | -15 |
| 3.89 | -16 |
| 4.09 | -16 |
| 4.29 | -14 |
| 4.59 | -10 |
| 4.89 | -8 |
| 5.39 | -5 |
| 5.89 | -3 |
| 6.89 | -1 |
| 7.89 | -1 |
| 9.89 | 0 |

**CC[C@@H](Cl)CO and methylamine (CN), H···N**

| distance (Å) | interaction energy (kJ/mol) |
| --- | --- |
| 1.46 | -13 |
| 1.66 | -36 |
| 1.86 | -40 |
| 2.06 | -38 |
| 2.26 | -33 |
| 2.56 | -24 |
| 2.86 | -17 |
| 3.36 | -10 |
| 3.86 | -5 |
| 4.86 | -2 |
| 5.86 | -1 |
| 7.86 | 0 |